Proton affinities, computed (gas phase, 298.15 K, ±2 kJ/mol)

CP(C)CC(=O)OC(=O)C[SiH3]:

ion formed: atom | proton affinity (kJ/mol)
C[PH+](C)CC(=O)OC(=O)C[SiH3]: P | 948.3
CP(C)CC(=O)OC(=[OH+])C[SiH3]: O | 870.1
CP(C)CC(=[OH+])OC(=O)C[SiH3]: O | 868.9

CS(=O)(=O)CC(=O)OC(=O)CCCl:

CS(=O)(=[OH+])CC(=O)OC(=O)CCCl: O | 816.4
CS(=O)(=O)CC(=[OH+])OC(=O)CCCl: O | 809.4
CS(=O)(=O)CC(=O)OC(=[OH+])CCCl: O | 808.9

CS(=O)(=O)CC(=O)OC(=O)CCF:

CS(=O)(=[OH+])CC(=O)OC(=O)CCF: O | 828.1
CS(=O)(=O)CC(=[OH+])OC(=O)CCF: O | 826.5
CS(=O)(=O)CC(=O)OC(=[OH+])CCF: O | 812.4